Reaction enthalpies from bond strengths, calculated (isolated molecules, 298.15 K, bond dissociation enthalpies in kcal/mol, from a machine-learned potential, ±0.6 kcal/mol):

CCC1CC(=O)N(N(C)C)C1 + chlorine, ClCl -> CCC1CC(=O)N(N(C)CCl)C1 + hydrogen chloride, Cl
Broken: C-H in CCC1CC(=O)N(N(C)C)C1 95.4, Cl-Cl in chlorine, ClCl 57.8
Formed: C-Cl in CCC1CC(=O)N(N(C)CCl)C1 81.4, H-Cl in hydrogen chloride, Cl 103.0
ΔH = 153.2 - 184.4 = -31.2 kcal/mol